## Vibrations (calculated, gas phase, harmonic)

### CC(=O)/C=C(\O)CN, C5H9NO2

Frequencies (harmonic, cm-1): 54, 70, 130, 139, 210, 288, 303, 365, 390, 511, 596, 640, 742, 795, 873, 899, 941, 946, 954, 1010, 1050, 1115, 1172, 1191, 1269, 1372, 1386, 1394, 1416, 1468, 1479, 1485, 1485, 1657, 1671, 1698, 3048, 3060, 3118, 3119, 3167, 3209, 3217, 3502, 3587
Zero-point energy: 88.9 kcal/mol
Entropy at 298.15 K (vibrations below 60 cm^-1 counted as 60): 389.8 J/(mol K)
Rotational constants (GHz): 4.895, 1.094, 0.951

### CC(=O)/C=C(/O)F, C4H5FO2

Frequencies (harmonic, cm-1): 75, 159, 192, 195, 346, 394, 423, 563, 578, 639, 672, 820, 829, 976, 1032, 1049, 1199, 1264, 1302, 1404, 1452, 1479, 1489, 1724, 1732, 3055, 3129, 3169, 3202, 3840
Zero-point energy: 54.9 kcal/mol
Entropy at 298.15 K (vibrations below 60 cm^-1 counted as 60): 351.6 J/(mol K)
Rotational constants (GHz): 5.504, 1.741, 1.334

### CC(=O)/C=C(/O)OC(F)(F)F, C5H5F3O3

Frequencies (harmonic, cm-1): 28, 49, 71, 154, 177, 196, 217, 298, 311, 364, 429, 456, 542, 574, 580, 598, 608, 662, 753, 827, 865, 882, 1019, 1031, 1049, 1201, 1213, 1242, 1261, 1305, 1318, 1394, 1407, 1477, 1491, 1726, 1754, 3055, 3131, 3168, 3218, 3822
Zero-point energy: 65.7 kcal/mol
Entropy at 298.15 K (vibrations below 60 cm^-1 counted as 60): 432.5 J/(mol K)
Rotational constants (GHz): 1.908, 0.755, 0.607